Conformers of CC(=O)N[C@@H]1[C@H](NO)OCN1C#Cc1cc(Cl)nnn1 (computed, isolated molecules, atoms numbered as in the SMILES, hydrogens last, machine-learned potential, ±0.1 kcal/mol):

conformer	shape	ΔE (kcal/mol)
1	C1-C2-N4-C5 -176°; C2-N4-C5-C6 -149°; C5-C6-N7-O8 -63°; C6-N7-O8-H28 -47°; hydrogen bond N4-H···O8 2.16 Å; hydrogen bond O8-H···O9 2.20 Å	0.00
2	C1-C2-N4-C5 -170°; C2-N4-C5-C6 -150°; C5-C6-N7-O8 -47°; C6-N7-O8-H28 -106°; hydrogen bond N4-H···O8 2.05 Å	1.32
3	C1-C2-N4-C5 172°; C2-N4-C5-C6 -79°; C5-C6-N7-O8 86°; C6-N7-O8-H28 -95°; hydrogen bond O8-H···O3 1.87 Å	1.41
4	C1-C2-N4-C5 175°; C2-N4-C5-C6 -81°; C5-C6-N7-O8 85°; C6-N7-O8-H28 -94°; hydrogen bond O8-H···O3 1.86 Å	1.93
5	C1-C2-N4-C5 26°; C2-N4-C5-C6 -162°; C5-C6-N7-O8 173°; C6-N7-O8-H28 109°	4.12